Bonds broken and formed, computed (isolated molecules, 298.15 K, bond dissociation enthalpies in kJ/mol, from a machine-learned potential, ±1.9 kJ/mol):

CCC(Br)CC#N + N (ammonia) → N#CN + CCC(C)Br; broken C-C in CCC(Br)CC#N 492.2, N-H in N (ammonia) 448.6; formed C-N in N#CN 489.3, C-H in CCC(C)Br 417.4; ΔH 940.8 - 906.7 = 34.1 kJ/mol